One bond to hydrogen stretched or pressed, calculated positions (nm) and forces (kJ/mol/nm, ±9). Atoms in the order of the SMILES, hydrogens last

molecule,bond,relaxed length (nm),length (nm),"force on H, away from its neighbour (kJ/mol/nm)",energy above the relaxed shape (kJ/mol)
CCCSC(=O)Cc1ccc(C#N)cc1,C7–H24,0.1089,0.0959,6172,35.4
CC#C[C@@H](C=O)Cc1ccc(N)cc1,C10–H23,0.1082,0.0952,6380,36.4

# CCCSC(=O)Cc1ccc(C#N)cc1

atom x y z Fx Fy Fz
C1 0.1315 -0.2089 0.3637 -8 -2 -18
C2 0.1086 -0.0952 0.2650 12 -15 -21
C3 0.0062 0.0036 0.3184 -10 -4 2
S4 -0.0276 0.1393 0.2042 -1 16 -4
C5 -0.1390 0.0573 0.0946 -47 -136 -60
O6 -0.1776 -0.0560 0.1101 20 19 36
C7 -0.1789 0.1421 -0.0249 -868 -5695 -1147
C8 -0.0990 0.1006 -0.1458 -27 -129 -22
C9 -0.1190 -0.0252 -0.2031 10 20 0
C10 -0.0445 -0.0652 -0.3128 -8 -26 -21
C11 0.0514 0.0210 -0.3666 27 -3 -30
C12 0.1286 -0.0198 -0.4804 -38 18 62
N13 0.1911 -0.0527 -0.5722 25 -14 -42
C14 0.0724 0.1466 -0.3098 -12 4 20
C15 -0.0026 0.1854 -0.1997 -20 7 17
H16 0.1670 -0.1713 0.4596 3 7 7
H17 0.2055 -0.2791 0.3257 -5 1 2
H18 0.0390 -0.2638 0.3813 5 0 4
H19 0.0729 -0.1350 0.1699 1 11 16
H20 0.2021 -0.0428 0.2450 -3 -1 6
H21 -0.0890 -0.0456 0.3380 0 0 0
H22 0.0406 0.0508 0.4104 1 4 0
H23 -0.2852 0.1252 -0.0418 -9 -87 -16
H24 -0.1646 0.2350 -0.0061 932 5981 1205
H25 -0.1926 -0.0920 -0.1605 -4 -2 3
H26 -0.0600 -0.1624 -0.3574 4 10 6
H27 0.1469 0.2126 -0.3518 5 6 -2
H28 0.0140 0.2826 -0.1553 9 9 -1

# CC#C[C@@H](C=O)Cc1ccc(N)cc1

atom x y z Fx Fy Fz
C1 -0.0877 -0.3767 0.1013 13 0 -18
C2 -0.0969 -0.2341 0.1311 -9 30 9
C3 -0.1045 -0.1157 0.1527 1 -30 -2
C4 -0.1116 0.0271 0.1841 -5 1 10
C5 -0.1537 0.0425 0.3295 -21 -33 -28
O6 -0.0994 0.1160 0.4079 13 19 19
C7 0.0183 0.1024 0.1533 16 -21 -4
C8 0.0503 0.1034 0.0065 -27 42 28
C9 -0.0015 0.2023 -0.0770 77 -126 21
C10 0.0239 0.2024 -0.2135 2356 -4432 3532
C11 0.1028 0.1025 -0.2708 33 -102 163
N12 0.1238 0.0985 -0.4090 -33 19 20
C13 0.1553 0.0033 -0.1878 -2 17 -41
C14 0.1291 0.0042 -0.0515 13 -15 -10
H15 -0.1862 -0.4182 0.0810 -3 -1 2
H16 -0.0441 -0.4311 0.1848 0 0 5
H17 -0.0253 -0.3931 0.0135 -4 -1 5
H18 -0.1930 0.0707 0.1247 1 5 0
H19 -0.2399 -0.0196 0.3594 7 9 2
H20 0.0992 0.0563 0.2100 0 -2 1
H21 0.0075 0.2042 0.1906 -2 15 5
H22 -0.0622 0.2814 -0.0347 -9 13 1
H23 -0.0126 0.2709 -0.2687 -2449 4599 -3682
H24 0.2083 0.0512 -0.4361 23 -10 -11
H25 0.1170 0.1883 -0.4539 8 11 -23
H26 0.2167 -0.0749 -0.2306 11 -17 2
H27 0.1708 -0.0737 0.0111 -8 10 -7